# Calculated vibrations (gas phase, harmonic)

## CC(=O)N[C@H]1C[C@@H](C(=O)Nc2cccnc2)C[C@H]2CCC[C@@H]21, C17H23N3O2

Harmonic vibrations (cm^-1): 3, 26, 35, 44, 53, 58, 67, 75, 84, 138, 147, 179, 188, 208, 231, 262, 298, 312, 337, 342, 385, 403, 414, 456, 467, 504, 520, 526, 549, 566, 605, 626, 635, 650, 666, 721, 759, 768, 793, 821, 833, 855, 872, 895, 919, 921, 936, 961, 964, 974, 991, 1004, 1007, 1019, 1027, 1038, 1056, 1059, 1065, 1084, 1099, 1114, 1136, 1137, 1148, 1162, 1174, 1182, 1214, 1217, 1220, 1257, 1261, 1267, 1277, 1286, 1298, 1308, 1311, 1324, 1329, 1335, 1349, 1354, 1360, 1372, 1389, 1404, 1406, 1414, 1420, 1444, 1478, 1490, 1494, 1496, 1500, 1502, 1519, 1521, 1545, 1562, 1631, 1639, 1740, 1749, 2964, 2981, 3013, 3032, 3034, 3040, 3043, 3050, 3056, 3067, 3083, 3091, 3093, 3100, 3118, 3134, 3134, 3156, 3183, 3205, 3256, 3627, 3645
Zero-point energy: 242.1 kcal/mol
Entropy at 298.15 K (vibrations below 60 cm^-1 counted as 60): 634.9 J/(mol K)
Rotational constants (GHz): 0.446, 0.128, 0.107

## CC(=O)N[C@H]1C[C@](C(=O)O)([C@H](O)C2CCCC2)C[C@H]1C(C)=O, C16H25NO5

Harmonic vibrations (cm^-1): 23, 29, 41, 52, 53, 60, 80, 83, 89, 102, 116, 140, 145, 166, 177, 178, 225, 239, 268, 293, 308, 335, 372, 374, 382, 395, 422, 462, 478, 499, 528, 560, 572, 590, 606, 618, 642, 656, 662, 681, 735, 749, 782, 785, 806, 844, 879, 898, 908, 915, 956, 962, 972, 979, 994, 1001, 1011, 1015, 1044, 1054, 1058, 1063, 1080, 1084, 1098, 1116, 1135, 1153, 1170, 1175, 1202, 1214, 1216, 1229, 1240, 1241, 1260, 1268, 1271, 1291, 1305, 1312, 1322, 1330, 1340, 1346, 1349, 1355, 1367, 1378, 1383, 1390, 1397, 1409, 1416, 1436, 1478, 1480, 1482, 1492, 1494, 1496, 1500, 1506, 1515, 1528, 1538, 1732, 1751, 1796, 3014, 3020, 3033, 3045, 3046, 3048, 3049, 3058, 3060, 3064, 3085, 3091, 3092, 3104, 3112, 3117, 3126, 3127, 3143, 3144, 3148, 3160, 3623, 3765, 3816
Zero-point energy: 253.4 kcal/mol
Entropy at 298.15 K (vibrations below 60 cm^-1 counted as 60): 670.6 J/(mol K)
Rotational constants (GHz): 0.452, 0.182, 0.151

## CC(=O)N[C@H]1C[C@](C(=O)O)([C@@H](O)C2CCCC2)C[C@@H]1C(C)=O, C16H25NO5

Harmonic vibrations (cm^-1): 35, 40, 44, 46, 55, 74, 75, 89, 98, 115, 126, 137, 148, 165, 195, 201, 243, 251, 259, 272, 301, 316, 343, 357, 369, 393, 426, 463, 485, 487, 513, 519, 575, 591, 615, 647, 650, 656, 676, 719, 766, 787, 802, 827, 852, 867, 882, 889, 916, 919, 928, 960, 970, 982, 991, 1007, 1018, 1026, 1044, 1058, 1064, 1065, 1077, 1104, 1111, 1121, 1143, 1158, 1169, 1200, 1212, 1216, 1218, 1235, 1240, 1256, 1285, 1290, 1296, 1298, 1311, 1312, 1319, 1329, 1333, 1347, 1352, 1353, 1365, 1369, 1387, 1395, 1402, 1413, 1426, 1435, 1473, 1480, 1484, 1494, 1495, 1496, 1502, 1506, 1516, 1525, 1578, 1709, 1758, 1790, 3020, 3026, 3034, 3040, 3045, 3046, 3051, 3061, 3062, 3066, 3078, 3089, 3093, 3100, 3104, 3115, 3116, 3127, 3138, 3147, 3152, 3164, 3417, 3650, 3844
Zero-point energy: 253.7 kcal/mol
Entropy at 298.15 K (vibrations below 60 cm^-1 counted as 60): 665.3 J/(mol K)
Rotational constants (GHz): 0.452, 0.180, 0.159